**Bond strengths of NCC1CCN(N)C1, calculated (gas phase, 298.15 K, ±0.5 kcal/mol)**

bond: radicals formed | bond dissociation enthalpy (kcal/mol)
- N-H: [NH]CC1CCN(N)C1 + hydrogen atom, [H] | 100.0
- C-H: NCC1[CH]CN(N)C1 + hydrogen atom, [H] | 98.0
- C-H: NC[C]1CCN(N)C1 + hydrogen atom, [H] | 96.6
- C-H: NCC1[CH]N(N)CC1 + hydrogen atom, [H] | 91.8
- C-H: NCC1C[CH]N(N)C1 + hydrogen atom, [H] | 91.7
- C-H: N[CH]C1CCN(N)C1 + hydrogen atom, [H] | 90.7
- C-N: amino radical, [NH2] + [CH2]C1CCN(N)C1 | 86.1
- N-H: [NH]N1CCC(CN)C1 + hydrogen atom, [H] | 80.7
- C-C: [CH2]N + NN1C[CH]CC1 | 80.3
- N-N: NCC1CC[N]C1 + amino radical, [NH2] | 61.0